Conformers, calculated (isolated molecules, atoms numbered as in the SMILES, hydrogens last, from a machine-learned potential, ±0.4 kJ/mol)

C=C/C=C(\C(=O)SC)[C@@H]1CO1:

conformer: shape | relative energy (kJ/mol)
1: C1-C2-C3-C4 -179°; C3-C4-C5-O6 21°; C4-C5-S7-C8 -179°; C3-C4-C9-C10 80° | 0.0
2: C1-C2-C3-C4 179°; C3-C4-C5-O6 13°; C4-C5-S7-C8 178°; C3-C4-C9-C10 -41° | 9.5

C=C/C=C(/C(=O)SC)[S@@](C)=O:

1: C1-C2-C3-C4 177°; C3-C4-C5-O6 164°; C4-C5-S7-C8 177°; C3-C4-S9-C10 -103° | 0.0
2: C1-C2-C3-C4 176°; C3-C4-C5-O6 14°; C4-C5-S7-C8 -177°; C3-C4-S9-C10 -95° | 4.8